# Conformers of O=Cc1c(/C=N\O)ccc(/N=C/[C@H]2CNSC2)c1[N+](=O)[O-], computed (gas phase, atoms numbered as in the SMILES, hydrogens last, machine-learned potential, ±0.4 kJ/mol)

conformer: shape | relative energy (kJ/mol)
- 1: O1-C2-C3-C4 -18°; C3-C4-C5-N6 139°; C5-N6-O7-H24 -175°; C9-C10-N11-C12 -51°; N11-C12-C13-C14 5° | 0.00
- 2: O1-C2-C3-C4 -168°; C3-C4-C5-N6 54°; C5-N6-O7-H24 179°; C9-C10-N11-C12 -116°; N11-C12-C13-C14 96° | 2.94
- 3: O1-C2-C3-C4 -20°; C3-C4-C5-N6 141°; C5-N6-O7-H24 -175°; C9-C10-N11-C12 -62°; N11-C12-C13-C14 108° | 5.18
- 4: O1-C2-C3-C4 -9°; C3-C4-C5-N6 140°; C5-N6-O7-H24 -175°; C9-C10-N11-C12 -113°; N11-C12-C13-C14 100° | 5.95
- 5: O1-C2-C3-C4 -166°; C3-C4-C5-N6 54°; C5-N6-O7-H24 179°; C9-C10-N11-C12 -117°; N11-C12-C13-C14 -8° | 9.66